# Enthalpies of isomers of C9H11N, calculated (isolated molecules, 298.15 K, ±0.8 kJ/mol)

isomer: relative enthalpy (kJ/mol)
C=C(C)/C=C/[C@H]1C[C@H]1C#N: 0
C=C(C)/C=C/[C@H]1C[C@@H]1C#N: 4
C=C(C)/C=C\[C@H]1C[C@@H]1C#N: 15
C=C(C)/C=C\[C@H]1C[C@H]1C#N: 16